Computed conformers (gas phase, atoms numbered as in the SMILES, hydrogens last, from a machine-learned potential, ±0.4 kJ/mol):

COc1c(O)nsc1/C=N\c1oc(CN)nc1NN:

conformer	shape	energy above the lowest (kJ/mol)
1	C1-O2-C3-C4 -64°; C3-C4-O5-H23 -178°; S7-C8-C9-N10 -1°; C9-N10-C11-O12 3°; O12-C13-C14-N15 -176°	0.0
2	C1-O2-C3-C4 -68°; C3-C4-O5-H23 -178°; S7-C8-C9-N10 -134°; C9-N10-C11-O12 8°; O12-C13-C14-N15 -71°	3.8
3	C1-O2-C3-C4 -155°; C3-C4-O5-H23 2°; S7-C8-C9-N10 -123°; C9-N10-C11-O12 4°; O12-C13-C14-N15 -176°	6.0
4	C1-O2-C3-C4 -150°; C3-C4-O5-H23 -3°; S7-C8-C9-N10 -124°; C9-N10-C11-O12 12°; O12-C13-C14-N15 -39°	9.4
5	C1-O2-C3-C4 -40°; C3-C4-O5-H23 -179°; S7-C8-C9-N10 154°; C9-N10-C11-O12 159°; O12-C13-C14-N15 177°	13.6

CC#CC(=N)Cc1ccc(N)cc1:

conformer	shape	energy above the lowest (kJ/mol)
1	C3-C4-C6-C7 -64°; C4-C6-C7-C8 106°; C9-C10-N11-H22 156°	0.0
2	C3-C4-C6-C7 -64°; C4-C6-C7-C8 -77°; C9-C10-N11-H22 -156°	0.1
3	C3-C4-C6-C7 -66°; C4-C6-C7-C8 -63°; C9-C10-N11-H22 -156°	0.2
4	C3-C4-C6-C7 66°; C4-C6-C7-C8 73°; C9-C10-N11-H22 -27°	0.3
5	C3-C4-C6-C7 63°; C4-C6-C7-C8 69°; C9-C10-N11-H22 -27°	0.4

CC[C@H](NN)[C@H](C)c1nnco1:

conformer	shape	energy above the lowest (kJ/mol)
1	C1-C2-C3-N4 66°; C2-C3-N4-N5 70°; C3-N4-N5-H20 87°; C2-C3-C6-C7 -54°; C3-C6-C8-N9 8°; hydrogen bond N4-H···N9 2.28 Å	0.0
2	C1-C2-C3-N4 -176°; C2-C3-N4-N5 63°; C3-N4-N5-H20 151°; C2-C3-C6-C7 -173°; C3-C6-C8-N9 22°; hydrogen bond N4-H···N9 2.28 Å	0.6
3	C1-C2-C3-N4 -175°; C2-C3-N4-N5 66°; C3-N4-N5-H20 -33°; C2-C3-C6-C7 179°; C3-C6-C8-N9 -113°	6.1
4	C1-C2-C3-N4 -169°; C2-C3-N4-N5 76°; C3-N4-N5-H20 -87°; C2-C3-C6-C7 -155°; C3-C6-C8-N9 108°	7.7
5	C1-C2-C3-N4 -67°; C2-C3-N4-N5 148°; C3-N4-N5-H20 -86°; C2-C3-C6-C7 179°; C3-C6-C8-N9 74°	9.5

CO/C=C/C(=O)OCN:

conformer	shape	energy above the lowest (kJ/mol)
1	C1-O2-C3-C4 0°; C3-C4-C5-O6 0°; C4-C5-O7-C8 180°; C5-O7-C8-N9 -180°; O7-C8-N9-H17 -61°	0.0
2	C1-O2-C3-C4 180°; C3-C4-C5-O6 0°; C4-C5-O7-C8 180°; C5-O7-C8-N9 -179°; O7-C8-N9-H17 61°	8.2
3	C1-O2-C3-C4 -176°; C3-C4-C5-O6 -178°; C4-C5-O7-C8 -179°; C5-O7-C8-N9 -180°; O7-C8-N9-H17 -61°	12.2
4	C1-O2-C3-C4 0°; C3-C4-C5-O6 0°; C4-C5-O7-C8 -180°; C5-O7-C8-N9 -177°; O7-C8-N9-H17 -112°	14.4
5	C1-O2-C3-C4 0°; C3-C4-C5-O6 -179°; C4-C5-O7-C8 -179°; C5-O7-C8-N9 -179°; O7-C8-N9-H17 117°	15.7